## Computed acidities (gas phase, 298.15 K, machine-learned potential, ±0.5 kcal/mol)

### COC(O)(CCF)OC

| ion formed | atom | deprotonation enthalpy (kcal/mol) |
| --- | --- | --- |
| COC([O-])(CCF)OC | O | 349.7 |

### CN(C)c1ccncc1C(=O)O

| ion formed | atom | deprotonation enthalpy (kcal/mol) |
| --- | --- | --- |
| CN(C)c1ccncc1C(=O)[O-] | O | 337.5 |

### COc1coc(NC(C)=O)n1

| ion formed | atom | deprotonation enthalpy (kcal/mol) |
| --- | --- | --- |
| COc1coc([N-]C(C)=O)n1 | N | 342.5 |
| [CH2-]C(=O)Nc1nc(OC)co1 | C | 363.3 |